A distorted molecule, computed positions (Å) and forces (eV/Å, ±0.009). Atoms in the order of the SMILES, hydrogens last

**C/C(=C/c1ccc(Cl)cc1)Oc1ccccc1**

Energy above the relaxed shape: 0.161 eV

atom x y z Fx Fy Fz
C1 1.324 2.618 0.930 -2.067 1.053 0.163
C2 1.139 1.197 0.513 -0.100 0.053 0.040
C3 1.762 0.618 -0.521 -0.013 0.020 -0.002
C4 1.663 -0.750 -1.033 -0.006 0.008 0.024
C5 2.375 -1.052 -2.200 0.014 -0.014 -0.016
C6 2.335 -2.314 -2.775 -0.008 -0.013 -0.002
C7 1.569 -3.302 -2.173 0.012 0.006 -0.021
Cl8 1.500 -4.881 -2.880 0.003 0.015 0.012
C9 0.856 -3.038 -1.011 -0.011 -0.044 -0.016
C10 0.904 -1.773 -0.445 0.001 0.040 0.022
O11 0.324 0.462 1.356 0.016 0.001 -0.008
C12 -1.026 0.719 1.316 0.015 -0.020 0.009
C13 -1.765 0.308 2.420 -0.016 0.012 -0.013
C14 -3.140 0.494 2.427 0.013 0.023 -0.041
C15 -3.777 1.092 1.343 -0.002 0.003 -0.009
C16 -3.026 1.494 0.245 -0.026 -0.003 0.019
C17 -1.647 1.305 0.220 -0.015 0.000 -0.002
H18 1.944 3.154 0.216 -0.066 0.051 -0.006
H19 1.798 2.657 1.911 -0.104 0.048 0.016
H20 0.264 3.176 1.018 2.334 -1.224 -0.198
H21 2.435 1.264 -1.072 0.004 0.006 -0.009
H22 2.973 -0.281 -2.669 -0.003 0.000 0.001
H23 2.888 -2.533 -3.677 -0.003 0.005 0.006
H24 0.267 -3.820 -0.556 0.001 0.001 0.004
H25 0.353 -1.582 0.461 0.003 -0.001 -0.011
H26 -1.252 -0.148 3.254 0.009 -0.006 0.009
H27 -3.715 0.175 3.284 -0.015 -0.010 0.026
H28 -4.847 1.240 1.352 0.020 -0.006 0.004
H29 -3.512 1.952 -0.604 0.005 -0.004 -0.003
H30 -1.063 1.597 -0.642 0.006 0.001 0.000